**Reaction enthalpies from bond strengths (computed, isolated molecules, 298.15 K, bond dissociation enthalpies in kJ/mol, machine-learned potential, ±1.9 kJ/mol)**

C=CC(O)(O)CCl + ammonia (N) -> hydroxylamine (NO) + C=CC(O)CCl; broken O-C in C=CC(O)(O)CCl 353, N-H in ammonia (N) 449; formed O-N in hydroxylamine (NO) 266, C-H in C=CC(O)CCl 335; ΔH 802 - 601 = 201 kJ/mol